# Calculated deprotonation enthalpies of C=CC(NC=Cc1ccc([N+](=O)[O-])cc1)C(N)=O (gas phase, 298.15 K, ±0.03 eV)

| ion formed | atom | deprotonation enthalpy (eV) |
| --- | --- | --- |
| C=CC([N-]C=Cc1ccc([N+](=O)[O-])cc1)C(N)=O | N | 14.278 |
| C=CC(NC=Cc1ccc([N+](=O)[O-])cc1)C([NH-])=O | N | 14.672 |
| C=C[C-](NC=Cc1ccc([N+](=O)[O-])cc1)C(N)=O | C | 14.693 |